# Interaction energies of CC1=NNCC1 and S (hydrogen sulfide), N···S, computed (gas phase, molecules kept rigid in the shapes that they have in contact, zero with the same shapes far apart, ±0.1 kcal/mol)

distance (Å),energy (kcal/mol)
3.10,-2.7
3.30,-4.7
3.50,-5.1
3.70,-4.9
3.90,-4.3
4.20,-3.4
4.50,-2.5
5.00,-1.6
5.50,-1.0
6.50,-0.4
7.50,-0.2
9.50,-0.1